Calculated positions (Å), relaxed molecules. Atoms in the order of the SMILES, hydrogens last

# C[S@@](=O)[C@@H]1C=CCC[C@H]1c1ccc(F)cc1

C1: at (-1.462, -1.900, 1.477)
S2: at (-2.176, -0.262, 1.297)
O3: at (-2.741, 0.058, 2.632)
C4: at (-0.608, 0.706, 1.133)
C5: at (-0.901, 2.068, 1.691)
C6: at (-0.564, 3.203, 1.075)
C7: at (0.197, 3.249, -0.215)
C8: at (0.844, 1.907, -0.520)
C9: at (-0.155, 0.759, -0.332)
C10: at (0.415, -0.544, -0.834)
C11: at (1.550, -1.106, -0.244)
C12: at (2.075, -2.310, -0.695)
C13: at (1.450, -2.946, -1.755)
F14: at (1.952, -4.112, -2.195)
C15: at (0.332, -2.421, -2.371)
C16: at (-0.177, -1.214, -1.901)
H17: at (-0.800, -1.891, 2.341)
H18: at (-2.301, -2.567, 1.659)
H19: at (-0.934, -2.194, 0.574)
H20: at (0.126, 0.192, 1.763)
H21: at (-1.440, 2.087, 2.629)
H22: at (-0.841, 4.145, 1.532)
H23: at (0.958, 4.031, -0.166)
H24: at (-0.478, 3.534, -1.027)
H25: at (1.226, 1.885, -1.541)
H26: at (1.696, 1.751, 0.147)
H27: at (-1.039, 0.991, -0.935)
H28: at (2.032, -0.605, 0.586)
H29: at (2.948, -2.755, -0.244)
H30: at (-0.124, -2.948, -3.196)
H31: at (-1.059, -0.794, -2.369)

# OCC[C@@H](Cl)CCC(F)(F)F

O1: at (1.045, 2.347, -1.732)
C2: at (-0.343, 2.395, -1.422)
C3: at (-0.696, 1.082, -0.762)
C4: at (0.055, 0.835, 0.535)
Cl5: at (-0.444, 2.063, 1.753)
C6: at (-0.184, -0.543, 1.130)
C7: at (0.415, -1.646, 0.264)
C8: at (0.287, -2.999, 0.907)
F9: at (-0.993, -3.328, 1.128)
F10: at (0.917, -3.059, 2.086)
F11: at (0.811, -3.955, 0.131)
H12: at (1.318, 3.207, -2.052)
H13: at (-0.560, 3.226, -0.748)
H14: at (-0.937, 2.518, -2.331)
H15: at (-0.450, 0.280, -1.461)
H16: at (-1.771, 1.042, -0.571)
H17: at (1.118, 1.006, 0.380)
H18: at (-1.256, -0.702, 1.257)
H19: at (0.268, -0.578, 2.120)
H20: at (-0.075, -1.717, -0.704)
H21: at (1.476, -1.472, 0.093)

# C/C=C/C=N/Oc1ccccc1

C1: at (-3.491, 3.833, -0.637)
C2: at (-2.296, 3.202, -0.005)
C3: at (-1.809, 1.999, -0.335)
C4: at (-0.648, 1.434, 0.317)
N5: at (-0.226, 0.278, -0.039)
O6: at (0.894, -0.062, 0.725)
C7: at (1.409, -1.297, 0.408)
C8: at (2.529, -1.662, 1.150)
C9: at (3.132, -2.889, 0.916)
C10: at (2.622, -3.752, -0.050)
C11: at (1.503, -3.371, -0.779)
C12: at (0.884, -2.142, -0.560)
H13: at (-3.230, 4.790, -1.089)
H14: at (-4.262, 4.031, 0.107)
H15: at (-3.912, 3.191, -1.408)
H16: at (-1.797, 3.764, 0.779)
H17: at (-2.274, 1.402, -1.110)
H18: at (-0.143, 1.989, 1.105)
H19: at (2.911, -0.980, 1.895)
H20: at (4.002, -3.171, 1.491)
H21: at (3.090, -4.708, -0.229)
H22: at (1.098, -4.034, -1.531)
H23: at (0.016, -1.845, -1.124)

# CC(=O)CC(=O)O/N=C\NC(C)=O

C1: at (3.443, -0.083, -0.145)
C2: at (1.983, 0.253, -0.201)
O3: at (1.129, -0.512, 0.201)
C4: at (1.631, 1.607, -0.791)
C5: at (0.152, 1.701, -1.071)
O6: at (-0.361, 1.472, -2.128)
O7: at (-0.492, 2.011, 0.072)
N8: at (-1.927, 2.131, -0.083)
C9: at (-2.468, 0.992, 0.150)
N10: at (-1.834, -0.183, 0.431)
C11: at (-2.551, -1.354, 0.639)
C12: at (-1.687, -2.548, 0.933)
O13: at (-3.760, -1.382, 0.608)
H14: at (3.836, -0.149, -1.160)
H15: at (3.990, 0.713, 0.361)
H16: at (3.589, -1.027, 0.370)
H17: at (2.181, 1.754, -1.719)
H18: at (1.944, 2.372, -0.079)
H19: at (-3.547, 0.956, 0.119)
H20: at (-0.821, -0.216, 0.427)
H21: at (-2.274, -3.450, 0.802)
H22: at (-0.806, -2.567, 0.295)
H23: at (-1.347, -2.492, 1.967)

# N#CCC(=O)C(=O)CC(F)(F)F

N1: at (-3.632, 1.179, 2.626)
C2: at (-2.797, 0.538, 2.152)
C3: at (-1.751, -0.288, 1.565)
C4: at (-0.897, 0.482, 0.576)
O5: at (-1.052, 1.639, 0.285)
C6: at (0.231, -0.337, -0.067)
O7: at (0.374, -1.495, 0.238)
C8: at (1.078, 0.420, -1.058)
C9: at (2.176, -0.409, -1.671)
F10: at (1.695, -1.454, -2.343)
F11: at (2.876, 0.336, -2.535)
F12: at (3.029, -0.863, -0.753)
H13: at (-1.106, -0.697, 2.344)
H14: at (-2.186, -1.150, 1.057)
H15: at (0.441, 0.808, -1.851)
H16: at (1.520, 1.286, -0.565)

# C[S@@](=O)[C@@H](NS)C(=O)O

C1: at (1.547, -1.465, -0.133)
S2: at (0.837, -0.165, 0.876)
O3: at (1.483, 1.129, 0.469)
C4: at (-0.818, -0.075, 0.052)
N5: at (-1.555, 1.036, 0.587)
S6: at (-2.137, 0.909, 2.172)
C7: at (-0.650, 0.097, -1.458)
O8: at (-1.232, -0.602, -2.239)
O9: at (0.170, 1.080, -1.834)
H10: at (1.565, -1.163, -1.178)
H11: at (0.956, -2.370, 0.004)
H12: at (2.559, -1.624, 0.230)
H13: at (-1.348, -1.003, 0.253)
H14: at (-1.119, 1.929, 0.394)
H15: at (-0.989, 0.929, 2.879)
H16: at (0.730, 1.358, -1.069)